# Bonds broken and formed, computed (gas phase, 298.15 K, bond dissociation enthalpies in kJ/mol, machine-learned potential, ±2 kJ/mol)

CC(C)(C)CNCCc1ccccc1 + Br (hydrogen bromide) → CC(C)(C)Br + CNCCc1ccccc1
Broken: C-C in CC(C)(C)CNCCc1ccccc1 332, Br-H in Br (hydrogen bromide) 365
Formed: C-Br in CC(C)(C)Br 297, C-H in CNCCc1ccccc1 385
ΔH = 697 - 682 = 15 kJ/mol

CC(C)(C)CNCCl + CCl (chloromethane) → C (methane) + CC(C)(C)CNC(Cl)Cl
Broken: H-C in CC(C)(C)CNCCl 403, C-Cl in CCl (chloromethane) 350
Formed: H-C in C (methane) 438, C-Cl in CC(C)(C)CNC(Cl)Cl 326
ΔH = 753 - 764 = -11 kJ/mol

CC(C)(C)CNCF + F (hydrogen fluoride) → CF (fluoromethane) + CC(C)CNCF
Broken: C-C in CC(C)(C)CNCF 366, F-H in F (hydrogen fluoride) 570
Formed: C-F in CF (fluoromethane) 461, C-H in CC(C)CNCF 406
ΔH = 936 - 867 = 69 kJ/mol